Bond strengths (computed, gas phase, 298.15 K, ±0.02 eV):

**C=COCC=CC(=O)OC**

bond	radicals formed	bond dissociation enthalpy (eV)
C-H	C=COCC=[C]C(=O)OC + hydrogen atom, [H]	4.915
C-H	[CH]=COCC=CC(=O)OC + hydrogen atom, [H]	4.894
C-H	C=COC[C]=CC(=O)OC + hydrogen atom, [H]	4.823
C-H	C=[C]OCC=CC(=O)OC + hydrogen atom, [H]	4.774
C-C	[CH]=CCOC=C + CO[C]=O	4.634
C-C	[CH2]OC=C + [CH]=CC(=O)OC	4.392
C-O	vinyl radical, [CH]=C + COC(=O)C=CC[O]	4.388
C-O	C=COCC=C[C]=O + methoxy radical, C[O]	4.339
C-H	[CH2]OC(=O)C=CCOC=C + hydrogen atom, [H]	4.293
C-O	C=COCC=CC([O])=O + methyl radical, [CH3]	3.808
C-H	C=CO[CH]C=CC(=O)OC + hydrogen atom, [H]	3.473
C-O	C=C[O] + [CH2]C=CC(=O)OC	2.115

**C=COCC=CC(C)(C)C**

bond	radicals formed	bond dissociation enthalpy (eV)
C-H	[CH]=COCC=CC(C)(C)C + hydrogen atom, [H]	4.891
C-H	C=[C]OCC=CC(C)(C)C + hydrogen atom, [H]	4.753
C-H	C=COC[C]=CC(C)(C)C + hydrogen atom, [H]	4.752
C-H	C=COCC=[C]C(C)(C)C + hydrogen atom, [H]	4.702
C-H	[CH2]C(C)(C)C=CCOC=C + hydrogen atom, [H]	4.456
C-O	vinyl radical, [CH]=C + CC(C)(C)C=CC[O]	4.382
C-C	[CH2]OC=C + [CH]=CC(C)(C)C	4.291
C-C	[CH]=CCOC=C + tert-butyl radical, C[C](C)C	4.282
C-H	C=CO[CH]C=CC(C)(C)C + hydrogen atom, [H]	3.626
C-C	C=COCC=C[C](C)C + methyl radical, [CH3]	3.182
C-O	C=C[O] + [CH2]C=CC(C)(C)C	2.224